# Electron affinities of radicals (calculated, gas phase, 298.15 K, ±0.5 kcal/mol)

| radical | anion | electron affinity (kcal/mol) |
| --- | --- | --- |
| CC(=O)CNC(=O)N[CH]C(=O)O | CC(=O)CNC(=O)N[CH-]C(=O)O | 38.8 |
| CC(=O)[CH]NC(=O)NCC(=O)O | CC(=O)[CH-]NC(=O)NCC(=O)O | 57.6 |
| [CH2]C(=O)CNC(=O)NCC(=O)O | [CH2-]C(=O)CNC(=O)NCC(=O)O | 63.7 |
| CC(=O)CNC(=O)[N]CC(=O)O | CC(=O)CNC(=O)[N-]CC(=O)O | 77.6 |
| CC(=O)C[N]C(=O)NCC(=O)O | CC(=O)C[N-]C(=O)NCC(=O)O | 85.6 |
| CC(=O)CNC(=O)NCC([O])=O | CC(=O)CNC(=O)NCC(=O)[O-] | 93.4 |